**Enthalpies of isomers of C11H14N2O, computed (isolated molecules, 298.15 K, from a machine-learned potential, ±0.2 kcal/mol)**

isomer: relative enthalpy (kcal/mol)
C=C[C@H](N/C=C\CO)c1ccncc1: 0.4
C=C[C@H](N/C=C/CO)c1ccncc1: 0.0